**Reaction thermochemistry, calculated (gas phase, 298.15 K, ±2 to 5 kJ/mol)**

reaction: type | ΔH (kJ/mol) | ΔG (kJ/mol)
O=C(O)C(NCO)OC(F)(F)F + methylamine, CN -> CNC(=O)C(NCO)OC(F)(F)F + water, O: condensation of the acid with methylamine | -42 | -42
O=C(O)C(NCO)OC(F)(F)F + methanol, CO -> COC(=O)C(NCO)OC(F)(F)F + water, O: esterification with methanol | -36 | -31
O=C(O)C(NCO)OC(F)(F)F -> OCNCOC(F)(F)F + carbon dioxide, O=C=O: loss of carbon dioxide | -58 | -104
O=C(O)C(NCO)OC(F)(F)F + chlorine, ClCl -> O=C(O)C(Cl)(NCO)OC(F)(F)F + hydrogen chloride, Cl: chlorination of a saturated carbon | -95 | -93
CC(=O)C1=CC(CC(=O)O)C1 + methane, C -> CC1=CC(CC(=O)O)C1 + acetaldehyde, CC=O: exchange of groups with methane | 39 | 32
CC(=O)C1=CC(CC(=O)O)C1 -> CC(=O)C1=CC(C)C1 + carbon dioxide, O=C=O: loss of carbon dioxide | -27 | -71
CC(=O)C1=CC(CC(=O)O)C1 + hydrogen bromide, Br -> CC(=O)C1(Br)CC(CC(=O)O)C1: addition of hydrogen bromide to the C=C bond | -78 | -31
CC(=O)C1=CC(CC(=O)O)C1 + water, O -> CC(=O)C1(O)CC(CC(=O)O)C1: addition of water to the C=C bond | -65 | -10
O=C(O)CCC(O)c1ccccc1 + chlorine, ClCl -> O=C(O)CC(Cl)C(O)c1ccccc1 + hydrogen chloride, Cl: chlorination of a saturated carbon | -122 | -121
O=C(O)CCC(O)c1ccccc1 -> CCC(O)c1ccccc1 + carbon dioxide, O=C=O: loss of carbon dioxide | -23 | -72
O=C(O)CCC(O)c1ccccc1 + methanol, CO -> COC(=O)CCC(O)c1ccccc1 + water, O: esterification with methanol | -21 | -15
O=C(O)CCC(O)c1ccccc1 + chlorine, ClCl -> O=C(O)CCC(O)c1ccc(Cl)cc1 + hydrogen chloride, Cl: chlorination of the aromatic ring | -124 | -121
C#CCN=CCC(C)C + chlorine, ClCl -> C#CC(Cl)N=CCC(C)C + hydrogen chloride, Cl: chlorination of a saturated carbon | -118 | -115
C#CCN=CCC(C)C + methane, C -> C#CCN=CCCC + ethane, CC: exchange of groups with methane | 19 | 13
C#CCN=CCC(C)C + hydrogen, [H][H] -> C#CCNCCC(C)C: hydrogenation of the C=N bond | -87 | -50
C#CCN=CCC(C)C + hydrogen, [H][H] -> C=CCN=CCC(C)C: hydrogenation of the C#C bond to C=C | -178 | -140
C#CC1CC(=O)N(N(C)C)C1 + chlorine, ClCl -> C#CC1CN(N(C)C)C(=O)C1Cl + hydrogen chloride, Cl: chlorination of a saturated carbon | -112 | -110
C#CC1CC(=O)N(N(C)C)C1 + chlorine, ClCl -> C#CC1CC(=O)N(N(C)C)C1Cl + hydrogen chloride, Cl: chlorination of a saturated carbon | -137 | -134
C#CC1CC(=O)N(N(C)C)C1 + methane, C -> acetylene, C#C + CC1CC(=O)N(N(C)C)C1: exchange of groups with methane | 24 | 24
C#CC1CC(=O)N(N(C)C)C1 + hydrogen, [H][H] -> C=CC1CC(=O)N(N(C)C)C1: hydrogenation of the C#C bond to C=C | -172 | -135
O=C(O)c1c[nH]c(S)n1 + methane, C -> Cc1c[nH]c(S)n1 + formic acid, O=CO: exchange of groups with methane | 38 | 28
O=C(O)c1c[nH]c(S)n1 -> Sc1ncc[nH]1 + carbon dioxide, O=C=O: loss of carbon dioxide | -13 | -58
O=C(O)c1c[nH]c(S)n1 + chlorine, ClCl -> O=C(O)c1nc(S)[nH]c1Cl + hydrogen chloride, Cl: chlorination of the aromatic ring | -100 | -98
O=C(O)c1c[nH]c(S)n1 + methylamine, CN -> CNC(=O)c1c[nH]c(S)n1 + water, O: condensation of the acid with methylamine | -40 | -40
C=CCOC(=N)Cc1ccc(N)cc1 + 1,3-butadiene, C=CC=C -> N=C(Cc1ccc(N)cc1)OCC1CC=CCC1: Diels-Alder reaction with 1,3-butadiene | -170 | -105
C=CCOC(=N)Cc1ccc(N)cc1 + water, O -> CC(O)COC(=N)Cc1ccc(N)cc1: addition of water to the C=C bond | -51 | -3
C=CCOC(=N)Cc1ccc(N)cc1 + nitric acid, O[N+](=O)[O-] -> C=CCOC(=N)Cc1ccc(N)cc1[N+](=O)[O-] + water, O: nitration of the aromatic ring with nitric acid | -116 | -108
C=CCOC(=N)Cc1ccc(N)cc1 + chlorine, ClCl -> C=CCOC(=N)C(Cl)c1ccc(N)cc1 + hydrogen chloride, Cl: chlorination of a saturated carbon | -113 | -111
C=CNc1nc(OCCB(O)O)c(B(O)O)nc1SC + methane, C -> C=CNc1nc(OCC)c(B(O)O)nc1SC + CB(O)O: exchange of groups with methane | -1 | -16
C=CNc1nc(OCCB(O)O)c(B(O)O)nc1SC + 1,3-butadiene, C=CC=C -> CSc1nc(B(O)O)c(OCCB(O)O)nc1NC1CC=CCC1: Diels-Alder reaction with 1,3-butadiene | -170 | -105
C=CNc1nc(OCCB(O)O)c(B(O)O)nc1SC + water, O -> CSc1nc(B(O)O)c(OCCB(O)O)nc1NCCO: addition of water to the C=C bond | -23 | 26
C=CNc1nc(OCCB(O)O)c(B(O)O)nc1SC + methane, C -> C=CNc1nc(OC)c(B(O)O)nc1SC + CCB(O)O: exchange of groups with methane | 21 | 6